## Calculated conformers (gas phase, atoms numbered as in the SMILES, hydrogens last, machine-learned potential, ±0.1 kcal/mol)

### CN[C@]1(C(=O)OC)[C@H](C)[C@@H](NN)[C@H]1/N=N/c1ccc(C)nn1

conformer,shape,energy above the lowest (kcal/mol)
1,C1-N2-C3-C4 47°; N2-C3-C4-O5 -115°; C3-C4-O6-C7 -180°; C8-C10-N11-N12 44°; C10-N11-N12-H36 -153°,0.00
2,C1-N2-C3-C4 49°; N2-C3-C4-O5 58°; C3-C4-O6-C7 -173°; C8-C10-N11-N12 -178°; C10-N11-N12-H36 34°,0.03
3,C1-N2-C3-C4 -56°; N2-C3-C4-O5 -89°; C3-C4-O6-C7 -179°; C8-C10-N11-N12 -179°; C10-N11-N12-H36 34°,0.19
4,C1-N2-C3-C4 50°; N2-C3-C4-O5 59°; C3-C4-O6-C7 -180°; C8-C10-N11-N12 -71°; C10-N11-N12-H36 89°,0.94
5,C1-N2-C3-C4 -73°; N2-C3-C4-O5 -176°; C3-C4-O6-C7 -178°; C8-C10-N11-N12 -67°; C10-N11-N12-H36 36°; hydrogen bond N11-H···O5 2.12 Å,2.87

### CN[C@]1(C(=O)OC)[C@@H](/N=N\c2ccc(C)nn2)[C@H](NN)[C@H]1C

conformer,shape,energy above the lowest (kcal/mol)
1,C1-N2-C3-C4 -70°; N2-C3-C4-O5 166°; C3-C4-O6-C7 -174°; C3-C8-N9-N10 164°; N9-N10-C11-C12 -127°,0.00
2,C1-N2-C3-C4 180°; N2-C3-C4-O5 145°; C3-C4-O6-C7 -174°; C3-C8-N9-N10 -108°; N9-N10-C11-C12 -119°,1.81

### COC(=O)COC(=O)CC1CC1

conformer,shape,energy above the lowest (kcal/mol)
1,C1-O2-C3-O4 0°; O2-C3-C5-O6 174°; C3-C5-O6-C7 -72°; C5-O6-C7-O8 -5°; O6-C7-C9-C10 -176°,0.00
2,C1-O2-C3-O4 -1°; O2-C3-C5-O6 -174°; C3-C5-O6-C7 71°; C5-O6-C7-O8 6°; O6-C7-C9-C10 -173°,0.01
3,C1-O2-C3-O4 0°; O2-C3-C5-O6 172°; C3-C5-O6-C7 -74°; C5-O6-C7-O8 -1°; O6-C7-C9-C10 -106°,0.52
4,C1-O2-C3-O4 -3°; O2-C3-C5-O6 -12°; C3-C5-O6-C7 -69°; C5-O6-C7-O8 -2°; O6-C7-C9-C10 168°,0.75

### COCO/C=C\Oc1ccccc1

conformer,shape,energy above the lowest (kcal/mol)
1,C1-O2-C3-O4 -64°; O2-C3-O4-C5 -65°; C3-O4-C5-C6 163°; C5-C6-O7-C8 -146°; C6-O7-C8-C9 21°,0.00
2,C1-O2-C3-O4 -64°; O2-C3-O4-C5 -65°; C3-O4-C5-C6 164°; C5-C6-O7-C8 -147°; C6-O7-C8-C9 -159°,0.00
3,C1-O2-C3-O4 65°; O2-C3-O4-C5 63°; C3-O4-C5-C6 -176°; C5-C6-O7-C8 146°; C6-O7-C8-C9 -22°,0.06
4,C1-O2-C3-O4 -65°; O2-C3-O4-C5 -65°; C3-O4-C5-C6 -176°; C5-C6-O7-C8 148°; C6-O7-C8-C9 -23°,0.14
5,C1-O2-C3-O4 -69°; O2-C3-O4-C5 -70°; C3-O4-C5-C6 173°; C5-C6-O7-C8 -68°; C6-O7-C8-C9 -15°,0.54

### CNc1[nH]ncc1OC[C@]12CCCC[C@H]1[C@H]1OCCCN[C@H]1CO2

conformer,shape,energy above the lowest (kcal/mol)
1,C1-N2-C3-N4 46°; C6-C7-O8-C9 -37°; C7-O8-C9-C10 -167°; O8-C9-C10-C11 -60°; C9 on C10 equatorial; O24 on C10 axial; C16 on C15 equatorial; C9 on C10 axial; C11 on C10 equatorial; C14 on C15 axial; O17 on C16 equatorial; N21 on C22 axial,0.00
2,C1-N2-C3-N4 157°; C6-C7-O8-C9 -52°; C7-O8-C9-C10 180°; O8-C9-C10-C11 67°; C9 on C10 equatorial; O24 on C10 axial; C16 on C15 equatorial; C9 on C10 axial; C11 on C10 equatorial; C14 on C15 axial; O17 on C16 equatorial; N21 on C22 axial,0.73
3,C1-N2-C3-N4 129°; C6-C7-O8-C9 104°; C7-O8-C9-C10 -178°; O8-C9-C10-C11 -60°; C9 on C10 equatorial; O24 on C10 axial; C16 on C15 equatorial; C9 on C10 axial; C11 on C10 equatorial; C14 on C15 axial; O17 on C16 equatorial; N21 on C22 axial,1.26
4,C1-N2-C3-N4 -75°; C6-C7-O8-C9 94°; C7-O8-C9-C10 -176°; O8-C9-C10-C11 176°; C9 on C10 equatorial; O24 on C10 axial; C16 on C15 equatorial; C9 on C10 axial; C11 on C10 equatorial; C14 on C15 axial; O17 on C16 equatorial; N21 on C22 axial,1.85
5,C1-N2-C3-N4 -133°; C6-C7-O8-C9 -111°; C7-O8-C9-C10 179°; O8-C9-C10-C11 172°; C9 on C10 equatorial; O24 on C10 axial; C16 on C15 equatorial; C9 on C10 axial; C11 on C10 equatorial; C14 on C15 axial; O17 on C16 equatorial; N21 on C22 axial,2.17

### CNc1[nH]ncc1OC[C@]12CCCC[C@H]1[C@H]1OCCCN[C@@H]1CO2

conformer,shape,energy above the lowest (kcal/mol)
1,C1-N2-C3-N4 -23°; C6-C7-O8-C9 38°; C7-O8-C9-C10 146°; O8-C9-C10-C11 167°; C9 on C10 equatorial; O24 on C10 axial; C16 on C15 equatorial; C9 on C10 axial; C11 on C10 equatorial; C14 on C15 axial; O17 on C16 equatorial; N21 on C22 equatorial; hydrogen bond N2-H···N21 2.13 Å,0.00
2,C1-N2-C3-N4 -92°; C6-C7-O8-C9 -80°; C7-O8-C9-C10 -100°; O8-C9-C10-C11 -54°; C9 on C10 equatorial; O24 on C10 axial; C16 on C15 equatorial; C9 on C10 axial; C11 on C10 equatorial; C14 on C15 axial; O17 on C16 equatorial; N21 on C22 equatorial; hydrogen bond N2-H···O24 2.09 Å,0.04
3,C1-N2-C3-N4 -26°; C6-C7-O8-C9 83°; C7-O8-C9-C10 80°; O8-C9-C10-C11 -87°; C9 on C10 equatorial; O24 on C10 axial; C16 on C15 equatorial; C9 on C10 axial; C11 on C10 equatorial; C14 on C15 axial; O17 on C16 equatorial; N21 on C22 equatorial; hydrogen bond N2-H···O24 2.02 Å,1.77
4,C1-N2-C3-N4 123°; C6-C7-O8-C9 -30°; C7-O8-C9-C10 -160°; O8-C9-C10-C11 -60°; C9 on C10 equatorial; O24 on C10 axial; C16 on C15 equatorial; C9 on C10 axial; C11 on C10 equatorial; C14 on C15 axial; O17 on C16 equatorial; N21 on C22 equatorial,2.55
5,C1-N2-C3-N4 -74°; C6-C7-O8-C9 106°; C7-O8-C9-C10 -90°; O8-C9-C10-C11 -55°; C9 on C10 equatorial; O24 on C10 axial; C16 on C15 equatorial; C9 on C10 axial; C11 on C10 equatorial; C14 on C15 axial; O17 on C16 equatorial; N21 on C22 equatorial,3.01